Isomers, calculated (isolated molecules, 298.15 K, ±0.5 kcal/mol):

C8H11NO2

isomer: ΔH relative to the lowest isomer listed (kcal/mol)
C#C[C@@H]1C[C@@H](N(C)C)OC1=O: 39.2
CCc1cocc1NC(C)=O: 0.0
OCCNc1cccc(O)c1: 2.0
N#CCC[C@@H](CC=O)[C@@H]1CO1: 35.1
COc1ccc(CC(C)=O)[nH]1: 10.8
NC/C=C(\O)Cc1ccco1: 20.4
C#CC[C@@H](C=O)CNC(C)=O: 30.0
C#CC/C(COC(C)=O)=N/C: 44.6
C=CO[C@@H](/C=C/OC)CC#N: 47.7
CO[C@@H](C)Oc1ccncc1: 12.1
CC(C)(C)C(=O)C(=O)CC#N: 7.7
CC#CCC(=O)/N=C/COC: 57.8

C8H11BFN

NCBCc1ccc(F)cc1: 11.2
Nc1ccc(BCCF)cc1: 0.0
NCCBc1ccc(F)cc1: 7.8

C14H10N2O

O=C(c1ccccc1)n1cnc2ccccc21: 3.9
N#Cc1ccc(-c2ccc(C(N)=O)cc2)cc1: 0.0
N#Cc1ccc(-c2ncccc2[C@@H]2CO2)cc1: 48.8
c1ccc2c(Oc3ccncn3)cccc2c1: 14.7
C=C/C=C(/C(=O)CC#N)c1ccc(C#N)cc1: 49.5
C=C/C=C(\CC#N)C(=O)c1ccc(C#N)cc1: 48.9
c1ccc2c(Oc3cnccn3)cccc2c1: 21.5
O/N=C/c1cc2ccc3ccccc3c2cn1: 36.3
N#Cc1ccc(-c2cccnc2[C@@H]2CO2)cc1: 47.9
c1ccc(Oc2ccc3nnccc3c2)cc1: 42.7
O=Cc1ccc2nc(-c3ccccc3)[nH]c2c1: 2.4
CC(=O)c1ncccc1-c1ccc(C#N)cc1: 20.4